Conformers of O[C@H](OC(F)(F)F)c1ncns1, computed (isolated molecules, atoms numbered as in the SMILES, hydrogens last, from a machine-learned potential, ±0.1 kcal/mol)

conformer,shape,energy above the lowest (kcal/mol)
1,H13-O1-C2-O3 90°; O1-C2-O3-C4 91°; C2-O3-C4-F5 65°; O1-C2-C8-N9 16°; hydrogen bond O1-H···N9 2.17 Å,0.00
2,H13-O1-C2-O3 95°; O1-C2-O3-C4 89°; C2-O3-C4-F5 65°; O1-C2-C8-N9 5°; hydrogen bond O1-H···N9 2.15 Å,0.02
3,H13-O1-C2-O3 -68°; O1-C2-O3-C4 92°; C2-O3-C4-F5 -53°; O1-C2-C8-N9 -166°,0.77
4,H13-O1-C2-O3 112°; O1-C2-O3-C4 -47°; C2-O3-C4-F5 -41°; O1-C2-C8-N9 -2°; hydrogen bond O1-H···N9 2.11 Å,1.74
5,H13-O1-C2-O3 95°; O1-C2-O3-C4 -73°; C2-O3-C4-F5 165°; O1-C2-C8-N9 22°; hydrogen bond O1-H···N9 2.20 Å,1.93